## Computed deprotonation enthalpies of SC1=CC(Br)C1 (isolated molecules, 298.15 K, ±0.4 kcal/mol)

{"ion_formed": "[S-]C1=CC(Br)C1", "atom": "S", "deprotonation_enthalpy_kcal_per_mol": 329.1}